Heats of reaction, calculated (isolated molecules, 298.15 K, from a machine-learned potential, ±0.7 kcal/mol)

| reaction | type | ΔH (kcal/mol) | Gibbs energy of reaction (kcal/mol) |
| --- | --- | --- | --- |
| O=C(O)N(Cl)c1ccc(F)cc1 + nitric acid, O[N+](=O)[O-] -> O=C(O)N(Cl)c1ccc(F)c([N+](=O)[O-])c1 + water, O | nitration of the aromatic ring with nitric acid | -22.5 | -20.8 |
| O=C(O)N(Cl)c1ccc(F)cc1 + methanol, CO -> COC(=O)N(Cl)c1ccc(F)cc1 + water, O | esterification with methanol | -5.1 | -3.8 |
| O=C(O)N(Cl)c1ccc(F)cc1 + chlorine, ClCl -> O=C(O)N(Cl)c1ccc(F)c(Cl)c1 + hydrogen chloride, Cl | chlorination of the aromatic ring | -24.9 | -23.8 |
| O=C(O)N(Cl)c1ccc(F)cc1 + nitric acid, O[N+](=O)[O-] -> O=C(O)N(Cl)c1ccc(F)cc1[N+](=O)[O-] + water, O | nitration of the aromatic ring with nitric acid | -25.0 | -22.7 |
| O=C(O)N(F)[SiH3] + water, O -> FN[SiH3] + O=C(O)O | hydrolysis of the C(=O)-N bond | 2.9 | 2.8 |
| O=C(O)N(F)[SiH3] + methanol, CO -> COC(=O)N(F)[SiH3] + water, O | esterification with methanol | -4.7 | -3.6 |
| O=C(O)N(F)[SiH3] + methylamine, CN -> CNC(=O)N(F)[SiH3] + water, O | condensation of the acid with methylamine | -10.3 | -9.5 |
| O=C(O)N(O)B(O)O + methanol, CO -> COC(=O)N(O)B(O)O + water, O | esterification with methanol | -4.2 | -3.1 |
| O=C(O)N(O)B(O)O + methylamine, CN -> CNC(=O)N(O)B(O)O + water, O | condensation of the acid with methylamine | -10.2 | -10.1 |
| O=C(O)N(O)B(O)O + water, O -> O=C(O)O + ONB(O)O | hydrolysis of the C(=O)-N bond | 6.7 | 5.6 |
| O=C(O)N(O)OC(F)(F)F + methylamine, CN -> CNC(=O)N(O)OC(F)(F)F + water, O | condensation of the acid with methylamine | -14.2 | -13.4 |
| O=C(O)N(O)OC(F)(F)F + methanol, CO -> COC(=O)N(O)OC(F)(F)F + water, O | esterification with methanol | -6.1 | -4.9 |
| O=C(O)N(O)OC(F)(F)F + water, O -> O=C(O)O + ONOC(F)(F)F | hydrolysis of the C(=O)-N bond | -7.7 | -8.5 |
| O=C(O)N(O)S + methanol, CO -> COC(=O)N(O)S + water, O | esterification with methanol | -4.9 | -3.8 |
| O=C(O)N(O)S + water, O -> O=C(O)O + ONS | hydrolysis of the C(=O)-N bond | -1.2 | -2.0 |
| O=C(O)N(O)S + methylamine, CN -> CNC(=O)N(O)S + water, O | condensation of the acid with methylamine | -9.3 | -8.9 |
| O=C(O)N(OC(F)(F)F)c1ccco1 + methylamine, CN -> CNC(=O)N(OC(F)(F)F)c1ccco1 + water, O | condensation of the acid with methylamine | -10.2 | -9.8 |
| O=C(O)N(OC(F)(F)F)c1ccco1 + nitric acid, O[N+](=O)[O-] -> O=C(O)N(OC(F)(F)F)c1cc([N+](=O)[O-])co1 + water, O | nitration of the aromatic ring with nitric acid | -25.4 | -23.9 |
| O=C(O)N(OC(F)(F)F)c1ccco1 + chlorine, ClCl -> O=C(O)N(OC(F)(F)F)c1cc(Cl)co1 + hydrogen chloride, Cl | chlorination of the aromatic ring | -25.2 | -24.7 |
| O=C(O)N(OC(F)(F)F)c1ccco1 + methanol, CO -> COC(=O)N(OC(F)(F)F)c1ccco1 + water, O | esterification with methanol | -5.2 | -4.1 |